Computed electron affinities of radicals (isolated molecules, 298.15 K, ±2 kJ/mol)

radical,anion,electron affinity (kJ/mol)
C#Cc1ccc(C([CH2])=O)nn1,C#Cc1ccc(C([CH2-])=O)nn1,230.4
C#Cc1ccc(S([CH2])(=O)=O)nn1,C#Cc1ccc(S([CH2-])(=O)=O)nn1,262.5
C#Cc1ccc(C([NH])=O)nn1,C#Cc1ccc(C([NH-])=O)nn1,318.9
[C]#Cc1ccc(OC)nn1,[C-]#Cc1ccc(OC)nn1,335.5
[C]#Cc1ccc(CC)nn1,[C-]#Cc1ccc(CC)nn1,343.0
[C]#Cc1ccc(Cc2ccccc2)nn1,[C-]#Cc1ccc(Cc2ccccc2)nn1,349.5
[C]#Cc1ccc(-c2ccccc2)nn1,[C-]#Cc1ccc(-c2ccccc2)nn1,351.8
[C]#Cc1ccc(C(=O)OC)nn1,[C-]#Cc1ccc(C(=O)OC)nn1,372.6
[C]#Cc1ccc(C(N)=O)nn1,[C-]#Cc1ccc(C(N)=O)nn1,374.4
[C]#Cc1ccc(C(C)=O)nn1,[C-]#Cc1ccc(C(C)=O)nn1,377.1
[C]#Cc1ccc(C=O)nn1,[C-]#Cc1ccc(C=O)nn1,385.4
[C]#Cc1ccc(S(C)(=O)=O)nn1,[C-]#Cc1ccc(S(C)(=O)=O)nn1,393.2
[C]#Cc1ccc(C#N)nn1,[C-]#Cc1ccc(C#N)nn1,398.1